## Computed conformers of CC(=O)CN(C=O)CF (gas phase, atoms numbered as in the SMILES, hydrogens last, from a machine-learned potential, ±0.1 kcal/mol)

conformer,shape,relative energy (kcal/mol)
1,C1-C2-C4-N5 -172°; C2-C4-N5-C6 99°; C4-N5-C6-O7 1°; C4-N5-C8-F9 -78°,0.00
2,C1-C2-C4-N5 -37°; C2-C4-N5-C6 94°; C4-N5-C6-O7 1°; C4-N5-C8-F9 76°,0.93
3,C1-C2-C4-N5 34°; C2-C4-N5-C6 -101°; C4-N5-C6-O7 6°; C4-N5-C8-F9 75°,1.68
4,C1-C2-C4-N5 39°; C2-C4-N5-C6 -97°; C4-N5-C6-O7 174°; C4-N5-C8-F9 -74°,3.07